## Reaction energies (calculated, isolated molecules, 298.15 K, from a machine-learned potential, ±0.03 eV)

reaction,type,heat of reaction (eV),Gibbs energy of reaction (eV)
O=C(Cl)Cc1ccc([N+](=O)[O-])cc1 + ClCl ⇌ O=C(Cl)Cc1ccc([N+](=O)[O-])c(Cl)c1 + Cl,chlorination of the aromatic ring,-0.948,-0.919
O=C(Cl)Cc1ccc([N+](=O)[O-])cc1 + O[N+](=O)[O-] ⇌ O=C(Cl)Cc1ccc([N+](=O)[O-])c([N+](=O)[O-])c1 + O,nitration of the aromatic ring with nitric acid,-0.799,-0.727
O=C(Cl)Cc1ccc([N+](=O)[O-])cc1 + O[N+](=O)[O-] ⇌ O=C(Cl)Cc1ccc([N+](=O)[O-])cc1[N+](=O)[O-] + O,nitration of the aromatic ring with nitric acid,-1.112,-1.019
O=C(Cl)Cc1ccc([N+](=O)[O-])cc1 + C ⇌ CC(=O)Cl + Cc1ccc([N+](=O)[O-])cc1,exchange of groups with methane,-0.010,-0.146
C#CCC(=O)CBr + CO ⇌ C#CCC(O)(CBr)OC,addition of methanol to the carbonyl group,-0.547,0.040
C#CCC(=O)CBr + [H][H] ⇌ C=CCC(=O)CBr,hydrogenation of the C#C bond to C=C,-1.778,-1.400
C#CCC(=O)CBr + C#N ⇌ C#CCC(O)(C#N)CBr,addition of hydrogen cyanide to the carbonyl group,-0.548,-0.047
C#CCC(=O)CBr + C ⇌ C#CC + CC(=O)CBr,exchange of groups with methane,0.012,-0.066
C#CCC(=O)CC(C)C + ClCl ⇌ C#CCC(=O)CC(C)CCl + Cl,chlorination of a saturated carbon,-1.283,-1.245
C#CCC(=O)CC(C)C + [H][H] ⇌ C=CCC(=O)CC(C)C,hydrogenation of the C#C bond to C=C,-1.772,-1.385
C#CCC(=O)CC(C)C + ClCl ⇌ C#CC(Cl)C(=O)CC(C)C + Cl,chlorination of a saturated carbon,-1.060,-1.028
C#CCC(=O)CC(C)C + C#N ⇌ C#CCC(O)(C#N)CC(C)C,addition of hydrogen cyanide to the carbonyl group,-0.453,0.062
C#CCC(=O)CC(N)=O + O ⇌ C#CCC(O)(O)CC(N)=O,hydration of the carbonyl group,-0.414,0.119
C#CCC(=O)CC(N)=O + C ⇌ C#C + CCC(=O)CC(N)=O,exchange of groups with methane,0.185,0.189
C#CCC(=O)CC(N)=O + ClCl ⇌ C#CC(Cl)C(=O)CC(N)=O + Cl,chlorination of a saturated carbon,-1.030,-0.997
C#CCC(=O)CC(N)=O + [H][H] ⇌ C#CCC(O)CC(N)=O,hydrogenation of the C=O bond,-0.826,-0.432
C#CCC(=O)CCl + CO ⇌ C#CCC(O)(CCl)OC,addition of methanol to the carbonyl group,-0.565,0.027
C#CCC(=O)CCl + NO ⇌ C#CCC(CCl)=NO + O,oxime formation,-0.535,-0.458
C#CCC(=O)CCl + C ⇌ C#C + CCC(=O)CCl,exchange of groups with methane,0.197,0.191
C#CCC(=O)CCl + [H][H] ⇌ C#CCC(O)CCl,hydrogenation of the C=O bond,-0.870,-0.471
C#CCC(=O)CN + NO ⇌ C#CCC(CN)=NO + O,oxime formation,-0.431,-0.342
C#CCC(=O)CN + C#N ⇌ C#CCC(O)(C#N)CN,addition of hydrogen cyanide to the carbonyl group,-0.634,-0.101
C#CCC(=O)CN + O ⇌ C#CCC(O)(O)CN,hydration of the carbonyl group,-0.424,0.131
C#CCC(=O)CN + ClCl ⇌ C#CC(Cl)C(=O)CN + Cl,chlorination of a saturated carbon,-1.038,-1.013
C#CCC(=O)CN[N+](=O)[O-] + CO ⇌ C#CCC(O)(CN[N+](=O)[O-])OC,addition of methanol to the carbonyl group,-0.496,0.105
C#CCC(=O)CN[N+](=O)[O-] + [H][H] ⇌ C=CCC(=O)CN[N+](=O)[O-],hydrogenation of the C#C bond to C=C,-1.779,-1.400
C#CCC(=O)CN[N+](=O)[O-] + C#N ⇌ C#CCC(O)(C#N)CN[N+](=O)[O-],addition of hydrogen cyanide to the carbonyl group,-0.457,0.046
C#CCC(=O)CN[N+](=O)[O-] + C ⇌ C#CCC(C)=O + CN[N+](=O)[O-],exchange of groups with methane,0.138,0.019
C#CCC(=O)COP(=O)(OC)OC + C#N ⇌ C#CCC(O)(C#N)COP(=O)(OC)OC,addition of hydrogen cyanide to the carbonyl group,-0.605,-0.084
C#CCC(=O)COP(=O)(OC)OC + C ⇌ C#CCC(C)=O + COP(=O)(OC)OC,exchange of groups with methane,0.145,-0.001
C#CCC(=O)COP(=O)(OC)OC + C ⇌ C#C + CCC(=O)COP(=O)(OC)OC,exchange of groups with methane,0.247,0.240
C#CCC(=O)COP(=O)(OC)OC + [H][H] ⇌ C=CCC(=O)COP(=O)(OC)OC,hydrogenation of the C#C bond to C=C,-1.783,-1.383